Conformers (computed, isolated molecules, atoms numbered as in the SMILES, hydrogens last, ±0.004 eV)

N#C[C@H](C/C=C\c1ccccc1)C(=O)n1nnnc1OC(F)(F)F:

conformer: shape | ΔE (eV)
1: C2-C3-C4-C5 -68°; C3-C4-C5-C6 -110°; C5-C6-C7-C8 -49°; C2-C3-C13-O14 13°; C3-C13-N15-N16 12° | 0.000
2: C2-C3-C4-C5 177°; C3-C4-C5-C6 -3°; C5-C6-C7-C8 -69°; C2-C3-C13-O14 101°; C3-C13-N15-N16 4° | 0.096
3: C2-C3-C4-C5 -74°; C3-C4-C5-C6 -116°; C5-C6-C7-C8 -47°; C2-C3-C13-O14 9°; C3-C13-N15-N16 7° | 0.098
4: C2-C3-C4-C5 63°; C3-C4-C5-C6 -123°; C5-C6-C7-C8 -130°; C2-C3-C13-O14 25°; C3-C13-N15-N16 7° | 0.152
5: C2-C3-C4-C5 -66°; C3-C4-C5-C6 124°; C5-C6-C7-C8 -53°; C2-C3-C13-O14 19°; C3-C13-N15-N16 12° | 0.169

O=C(O)c1cccc(Nc2cccc(OC(=O)n3cnnn3)c2)c1:

1: O1-C2-O3-H25 0°; O1-C2-C4-C5 180°; C7-C8-N9-C10 42°; C8-N9-C10-C11 -169°; C13-C14-O15-C16 127° | 0.000
2: O1-C2-O3-H25 0°; O1-C2-C4-C5 1°; C7-C8-N9-C10 -43°; C8-N9-C10-C11 170°; C13-C14-O15-C16 -126° | 0.012
3: O1-C2-O3-H25 0°; O1-C2-C4-C5 -174°; C7-C8-N9-C10 163°; C8-N9-C10-C11 156°; C13-C14-O15-C16 -116° | 0.023
4: O1-C2-O3-H25 0°; O1-C2-C4-C5 180°; C7-C8-N9-C10 42°; C8-N9-C10-C11 11°; C13-C14-O15-C16 -74° | 0.042
5: O1-C2-O3-H25 0°; O1-C2-C4-C5 178°; C7-C8-N9-C10 -155°; C8-N9-C10-C11 23°; C13-C14-O15-C16 107° | 0.044

CC(=O)N[C@H]1C=N1:

1: C1-C2-N4-C5 -175°; C2-N4-C5-C6 21° | 0.000
2: C1-C2-N4-C5 -4°; C2-N4-C5-C6 -145° | 0.118
3: C1-C2-N4-C5 1°; C2-N4-C5-C6 42° | 0.163

C#CC[C@H](CC(F)F)N=O:

1: C2-C3-C4-C5 -61°; C3-C4-C5-C6 178°; C4-C5-C6-F7 -61°; C3-C4-N9-O10 -105° | 0.000
2: C2-C3-C4-C5 -54°; C3-C4-C5-C6 -46°; C4-C5-C6-F7 -56°; C3-C4-N9-O10 -5° | 0.007
3: C2-C3-C4-C5 -179°; C3-C4-C5-C6 174°; C4-C5-C6-F7 -64°; C3-C4-N9-O10 -121° | 0.018
4: C2-C3-C4-C5 56°; C3-C4-C5-C6 176°; C4-C5-C6-F7 -61°; C3-C4-N9-O10 -67° | 0.028
5: C2-C3-C4-C5 -178°; C3-C4-C5-C6 84°; C4-C5-C6-F7 177°; C3-C4-N9-O10 -123° | 0.052

COc1ccc(CC(=O)CCC(=O)O)cc1:

1: C1-O2-C3-C4 0°; C5-C6-C7-C8 -110°; C6-C7-C8-O9 -124°; C7-C8-C10-C11 155°; C8-C10-C11-C12 -66° | 0.000
2: C1-O2-C3-C4 -179°; C5-C6-C7-C8 -121°; C6-C7-C8-O9 -121°; C7-C8-C10-C11 -174°; C8-C10-C11-C12 67° | 0.011
3: C1-O2-C3-C4 2°; C5-C6-C7-C8 -125°; C6-C7-C8-O9 -125°; C7-C8-C10-C11 -173°; C8-C10-C11-C12 67° | 0.017
4: C1-O2-C3-C4 1°; C5-C6-C7-C8 67°; C6-C7-C8-O9 -99°; C7-C8-C10-C11 -170°; C8-C10-C11-C12 -175° | 0.041
5: C1-O2-C3-C4 -1°; C5-C6-C7-C8 -72°; C6-C7-C8-O9 9°; C7-C8-C10-C11 -156°; C8-C10-C11-C12 65° | 0.043

c1cncc(SC2CCC2)c1:

1: C4-C5-S6-C7 -89°; C5-S6-C7-C8 58° | 0.000
2: C4-C5-S6-C7 -81°; C5-S6-C7-C8 -72° | 0.035
3: C4-C5-S6-C7 -78°; C5-S6-C7-C8 -167° | 0.056
4: C4-C5-S6-C7 -90°; C5-S6-C7-C8 -51° | 0.071